**Electron affinities of radicals (computed, isolated molecules, 298.15 K, from a machine-learned potential, ±2 kJ/mol)**

| radical | anion | electron affinity (kJ/mol) |
| --- | --- | --- |
| [CH2]S(=O)(=O)c1ncccc1C(F)(F)F | [CH2-]S(=O)(=O)c1ncccc1C(F)(F)F | 249.0 |
| O=[N+]([O-])C1=NN=C[N]1 | O=[N+]([O-])c1nnc[n-]1 | 437.6 |
| [NH]C(=O)CC=O | [NH-]C(=O)CC=O | 316.4 |
| NC(=O)[CH]C=O | NC(=O)[CH-]C=O | 277.1 |
| NC(=O)C1=C[N]C=N1 | NC(=O)c1c[n-]cn1 | 308.9 |
| [N-]=[N+]=NC(=O)[CH]C=CCc1ccccc1 | [N-]=[N+]=NC(=O)[CH-]C=CCc1ccccc1 | 223.0 |
| CCCC[C](C)C(=O)OC | CCCC[C-](C)C(=O)OC | 137.2 |
| [CH2]C(=O)Nc1ccc2nc(F)[nH]c2c1 | [CH2-]C(=O)Nc1ccc2nc(F)[nH]c2c1 | 188.8 |
| CC(=O)[N]c1ccc2nc(F)[nH]c2c1 | CC(=O)[N-]c1ccc2nc(F)[nH]c2c1 | 267.2 |
| CC(=O)Nc1ccc2c(c1)[N]C(F)=N2 | CC(=O)Nc1ccc2nc(F)[n-]c2c1 | 316.5 |
| [CH2]S(=O)(=O)c1cnc(Cc2ccccc2)cn1 | [CH2-]S(=O)(=O)c1cnc(Cc2ccccc2)cn1 | 250.6 |
| C=CC[N]S(=O)(=O)c1cccc(C=C)c1 | C=CC[N-]S(=O)(=O)c1cccc(C=C)c1 | 318.9 |
| C=CC([O])c1ccc([N+](=O)[O-])cc1 | C=CC([O-])c1ccc([N+](=O)[O-])cc1 | 278.3 |